# Computed proton affinities (gas phase, 298.15 K, machine-learned potential, ±0.5 kcal/mol)

## CSCNC(=O)C(N)N

ion formed	atom	proton affinity (kcal/mol)
CSCNC(=O)C(N)[NH3+]	N	220.5
CSCNC(=[OH+])C(N)N	O	220.2
C[SH+]CNC(=O)C(N)N	S	204.2

## CSCNC(=O)C(N)O

ion formed	atom	proton affinity (kcal/mol)
CSCNC(=O)C([NH3+])O	N	213.8
CSCNC(=[OH+])C(N)O	O	211.8
C[SH+]CNC(=O)C(N)O	S	200.4

## CSCNC(=O)C(N)S

ion formed	atom	proton affinity (kcal/mol)
CSCNC(=O)C([NH3+])S	N	216.6
CSCNC(=[OH+])C(N)S	O	216.1
C[SH+]CNC(=O)C(N)S	S	198.8

## CSCNC(=O)CN

ion formed	atom	proton affinity (kcal/mol)
CSCNC(=O)C[NH3+]	N	219.3
CSCNC(=[OH+])CN	O	218.8
C[SH+]CNC(=O)CN	S	206.4